# Enthalpies of isomers (calculated, isolated molecules, 298.15 K)

## C9H10FNSi (±0.5 kcal/mol)

isomer: enthalpy above the lowest of these (kcal/mol)
N#Cc1ccc(C[C@H](F)[SiH3])cc1: 15.9
N#CC[SiH2]Cc1ccc(F)cc1: 0.0
Fc1ccc(/C=C/C=N/[SiH3])cc1: 15.2
N#Cc1ccc([C@H](F)C[SiH3])cc1: 9.7
N#C[C@H](C[SiH3])c1ccc(F)cc1: 13.0
N#C[C@H]([SiH3])Cc1ccc(F)cc1: 11.9

## C5H7N (±0.3 kcal/mol)

Cc1cc[nH]c1: 0.0
C#C[C@H]1C[C@@H]1N: 56.9

## C4H8O3 (±0.3 kcal/mol)

COC1COOC1: 0.0
COC[C@H]1COO1: 18.2

## C9H17N3O (±0.2 kcal/mol)

C1C[C@H]2[C@H]3COCN[C@@H]3[C@@H]2NCN1: 25.6
C1C[C@H]2[C@H]3COCN[C@H]3[C@@H]2NCN1: 0.0
C1C[C@H]2[C@@H]3COCN[C@H]3[C@H]2NCN1: 7.8
C1C[C@H]2[C@H]3COCN[C@H]3[C@H]2NCN1: 2.1

## C6H8N2O3 (±0.5 kcal/mol)

NC(=O)[C@H]1CC(=O)N(C=O)C1: 0.0
C=CC[C@H]1C(=O)N[C@@H]1[N+](=O)[O-]: 107.6
CN(C)c1nc(C(=O)O)co1: 28.1
NC(=O)/C=C/C(=O)CC(N)=O: 13.7
N[C@H]1C(=O)NC(=O)[C@@H]1[C@H]1CO1: 34.3

## C16H27NO4S2 (±1 kcal/mol)

CO[C@H]1[C@H]2CC[C@H]2[C@H]2[C@@H]1SCS[C@@]2(O)[C@@H](O)C1(O)CCNCC1: 44.0
CS(=O)(=O)[C@H]1C[C@@]23CCCC[C@H]2C[C@@H](C(=O)O)SCC[C@@H]3CN1: 0.0

## C14H12N4OS (±0.3 kcal/mol)

N#CC#CSc1ccnnc1/N=C(/C=O)C1CCCC1: 0.0
N#CC#CSc1ccnnc1/N=C(\C=O)C1CCCC1: 2.5

## C6H8N2O3 (±0.2 kcal/mol)

N#C[C@](O)(CC(N)=O)[C@@H]1CO1: 0.5
N#C[C@](O)(CC(N)=O)[C@H]1CO1: 0.0